## Conformers of C=C[C@@H](OC(=O)CC(=O)OC)C(N)=O (computed, gas phase, atoms numbered as in the SMILES, hydrogens last, from a machine-learned potential, ±0.4 kJ/mol)

conformer: shape | ΔE (kJ/mol)
- 1: C1-C2-C3-O4 4°; C2-C3-O4-C5 -154°; C3-O4-C5-O6 1°; O4-C5-C7-C8 71°; C5-C7-C8-O9 0°; hydrogen bond N13-H···O9 2.03 Å | 0.00
- 2: C1-C2-C3-O4 131°; C2-C3-O4-C5 -161°; C3-O4-C5-O6 1°; O4-C5-C7-C8 73°; C5-C7-C8-O9 -5°; hydrogen bond N13-H···O9 2.04 Å | 4.05
- 3: C1-C2-C3-O4 131°; C2-C3-O4-C5 -162°; C3-O4-C5-O6 1°; O4-C5-C7-C8 71°; C5-C7-C8-O9 -1°; hydrogen bond N13-H···O9 2.04 Å | 4.07
- 4: C1-C2-C3-O4 94°; C2-C3-O4-C5 63°; C3-O4-C5-O6 -1°; O4-C5-C7-C8 -77°; C5-C7-C8-O9 6°; hydrogen bond N13-H···O9 2.06 Å | 11.41
- 5: C1-C2-C3-O4 115°; C2-C3-O4-C5 -149°; C3-O4-C5-O6 0°; O4-C5-C7-C8 88°; C5-C7-C8-O9 6°; hydrogen bond N13-H···O6 2.14 Å | 15.89